Isomers, computed (isolated molecules, 298.15 K)

**C7H13NO3 (±0.5 kcal/mol)**

isomer: enthalpy above the lowest of these (kcal/mol)
- CC(=O)CC/C(CCO)=N/O: 50.5
- COCC[C@@](O)(C#N)COC: 50.0
- CC(=O)OC/C(=N\O)C(C)C: 44.2
- COC[C@@](O)(C#N)CCCO: 40.0
- CC(C)(C)/C(CC(=O)O)=N/O: 34.0
- CC(C)/C(CCC(=O)O)=N/O: 34.0
- N#C[C@@](O)(CCO)CCCO: 30.0
- CC(=O)CC[C@@H](N)CC(=O)O: 0.0

**C4H8BrNO2S (±0.19 kcal/mol)**

- C/N=C(/Br)CS(C)(=O)=O: 4.6
- C/N=C(\Br)CS(C)(=O)=O: 0.0